# Conformers (calculated, gas phase, atoms numbered as in the SMILES, hydrogens last, ±0.1 kcal/mol)

## CN(C)c1cnc(C#CNNCCOCN)o1

conformer,shape,ΔE (kcal/mol)
1,C1-N2-C4-C5 141°; C9-N10-N11-C12 79°; N10-N11-C12-C13 -153°; N11-C12-C13-O14 61°; C12-C13-O14-C15 86°; hydrogen bond N11-H···O14 2.30 Å; hydrogen bond N16-H···N6 2.30 Å,0.00
2,C1-N2-C4-C5 -6°; C9-N10-N11-C12 49°; N10-N11-C12-C13 -152°; N11-C12-C13-O14 58°; C12-C13-O14-C15 79°,1.39
3,C1-N2-C4-C5 9°; C9-N10-N11-C12 77°; N10-N11-C12-C13 -168°; N11-C12-C13-O14 59°; C12-C13-O14-C15 74°,1.72
4,C1-N2-C4-C5 142°; C9-N10-N11-C12 -155°; N10-N11-C12-C13 -173°; N11-C12-C13-O14 63°; C12-C13-O14-C15 -177°,3.42
5,C1-N2-C4-C5 140°; C9-N10-N11-C12 -176°; N10-N11-C12-C13 83°; N11-C12-C13-O14 -66°; C12-C13-O14-C15 175°; hydrogen bond N10-H···O14 2.00 Å,4.39

## Cc1nc(Cl)ncc1CO

conformer,shape,ΔE (kcal/mol)
1,C7-C8-C9-O10 112°; C8-C9-O10-H17 -61°,0.00
2,C7-C8-C9-O10 1°; C8-C9-O10-H17 180°,0.59
3,C7-C8-C9-O10 -9°; C8-C9-O10-H17 -72°,0.86

17
Cc1nc(Cl)ncc1CO conformer 1, 0.00 kcal/mol
C 1.27 1.43 0.64
C 0.27 0.33 0.75
N -0.25 0.09 1.96
C -1.14 -0.90 2.03
Cl -1.81 -1.17 3.60
N -1.57 -1.69 1.07
C -1.03 -1.45 -0.13
C -0.11 -0.44 -0.36
C 0.43 -0.19 -1.74
O 0.00 1.06 -2.27
H 2.23 1.05 0.28
H 1.41 1.89 1.62
H 0.93 2.18 -0.08
H -1.37 -2.09 -0.94
H 0.15 -1.01 -2.40
H 1.52 -0.13 -1.72
H -0.96 1.04 -2.32

17
Cc1nc(Cl)ncc1CO conformer 2, 0.59 kcal/mol
C -1.77 -0.24 1.09
C -0.91 0.28 -0.02
N -1.49 1.09 -0.91
C -0.72 1.55 -1.88
Cl -1.48 2.60 -3.02
N 0.57 1.32 -2.08
C 1.14 0.50 -1.19
C 0.44 -0.05 -0.12
C 1.09 -0.96 0.88
O 2.46 -1.11 0.54
H -1.79 -1.33 1.08
H -2.78 0.13 0.97
H -1.38 0.07 2.06
H 2.19 0.29 -1.33
H 0.58 -1.93 0.87
H 0.98 -0.53 1.88
H 2.87 -1.68 1.19

17
Cc1nc(Cl)ncc1CO conformer 3, 0.86 kcal/mol
C -0.42 0.46 2.02
C -0.70 -0.01 0.62
N -1.92 -0.49 0.38
C -2.16 -0.89 -0.86
Cl -3.74 -1.52 -1.15
N -1.35 -0.87 -1.90
C -0.12 -0.39 -1.64
C 0.27 0.05 -0.39
C 1.65 0.59 -0.12
O 2.55 0.40 -1.19
H 0.40 -0.11 2.46
H -1.31 0.34 2.62
H -0.13 1.51 2.02
H 0.56 -0.35 -2.47
H 2.04 0.14 0.80
H 1.61 1.66 0.04
H 2.76 -0.54 -1.25